Reaction enthalpies from bond strengths (computed, gas phase, 298.15 K, bond dissociation enthalpies in kJ/mol, ±2 kJ/mol)

O=Cc1ccc(C=O)cc1 + OO -> O=Cc1ccc(C(=O)O)cc1 + O
Broken: C-H in O=Cc1ccc(C=O)cc1 382, O-O in OO 210
Formed: C-O in O=Cc1ccc(C(=O)O)cc1 460, H-O in O 496
ΔH = 592 - 956 = -364 kJ/mol

C=CC(NC=COc1ccccc1)[N+](=O)[O-] + C -> CC(NC=COc1ccccc1)[N+](=O)[O-] + C=C
Broken: C-C in C=CC(NC=COc1ccccc1)[N+](=O)[O-] 358, C-H in C 438
Formed: C-C in CC(NC=COc1ccccc1)[N+](=O)[O-] 328, C-H in C=C 462
ΔH = 796 - 790 = 6 kJ/mol